## Electron affinities of radicals, calculated (gas phase, 298.15 K, ±0.5 kcal/mol)

| radical | anion | electron affinity (kcal/mol) |
| --- | --- | --- |
| N#C[CH]C(N)C(=O)NCCCl | N#C[CH-]C(N)C(=O)NCCCl | 46.7 |
| N#CC[C](N)C(=O)NCCCl | N#CC[C-](N)C(=O)NCCCl | 40.8 |
| N#CCC([NH])C(=O)NCCCl | N#CCC([NH-])C(=O)NCCCl | 50.0 |
| N#CCC(N)C(=O)[N]CCCl | N#CCC(N)C(=O)[N-]CCCl | 82.6 |
| C[N]c1ccccc1 | C[N-]c1ccccc1 | 36.6 |
| CC(C)(C)c1nc(C([O])C2CCC2)c[nH]1 | CC(C)(C)c1nc(C([O-])C2CCC2)c[nH]1 | 49.1 |
| CC(C)(C)C1=NC(C(O)C2CCC2)=C[N]1 | CC(C)(C)c1nc(C(O)C2CCC2)c[n-]1 | 63.7 |
| C=C[CH]S(=O)(=O)NCO | C=C[CH-]S(=O)(=O)NCO | 52.2 |
| C=CCS(=O)(=O)[N]CO | C=CCS(=O)(=O)[N-]CO | 78.3 |
| C=CCS(=O)(=O)NC[O] | C=CCS(=O)(=O)NC[O-] | 70.3 |
| Cc1ccc([S])s1 | Cc1ccc([S-])s1 | 50.3 |
| [NH]C(=O)C=NO | [NH-]C(=O)C=NO | 71.6 |
| NC(=O)C=N[O] | NC(=O)C=N[O-] | 55.7 |
| [CH2]C(=O)C1CCCC([N+](=O)[O-])N1 | [CH2-]C(=O)C1CCCC([N+](=O)[O-])N1 | 53.5 |